## Geometry of NCc1cc2c(cn1)CCN[C@@H]2C(F)(F)F, C10H12F3N3, calculated (gas phase, Å, at the energy minimum)

Rotational constants (GHz): 0.815, 0.383, 0.285

28
NCc1cc2c(cn1)CCN[C@@H]2C(F)(F)F C10H12F3N3
N 0.874 2.242 3.756
C 0.223 2.486 2.474
C 0.487 1.435 1.423
C -0.544 0.817 0.728
C -0.251 -0.140 -0.245
C 1.085 -0.468 -0.460
C 2.044 0.204 0.301
N 1.776 1.133 1.210
C 1.489 -1.543 -1.429
C 0.324 -2.486 -1.647
N -0.819 -1.686 -2.065
C -1.354 -0.849 -1.007
C -2.318 0.130 -1.670
F -3.170 -0.534 -2.464
F -1.702 1.042 -2.411
F -3.065 0.777 -0.765
H 1.861 2.095 3.587
H 0.526 1.378 4.153
H -0.851 2.582 2.635
H 0.578 3.446 2.097
H -1.565 1.087 0.952
H 3.092 -0.040 0.161
H 1.768 -1.101 -2.388
H 2.356 -2.079 -1.042
H 0.129 -3.052 -0.725
H 0.544 -3.198 -2.439
H -1.554 -2.267 -2.439
H -1.963 -1.408 -0.281